**Enthalpies of homolysis (computed, gas phase, 298.15 K, from a machine-learned potential, ±2 kJ/mol)**

C#CC1CCC(=O)C(CC)C1

bond,radicals formed,enthalpy of homolysis (kJ/mol)
C-C,C#CC1C[CH]C(=O)CC1 + ethyl radical ([CH2]C),338.3
C-H,C#C[C]1CCC(=O)C(CC)C1 + hydrogen atom ([H]),367.0
C-H,C#CC1CCC(=O)[C](CC)C1 + hydrogen atom ([H]),370.6
C-C,C#CC1CCC(=O)C([CH2])C1 + methyl radical ([CH3]),375.0
C-H,C#CC1C[CH]C(=O)C(CC)C1 + hydrogen atom ([H]),387.4
C-H,C#CC1CCC(=O)C([CH]C)C1 + hydrogen atom ([H]),415.1
C-H,C#CC1[CH]C(CC)C(=O)CC1 + hydrogen atom ([H]),419.0
C-H,C#CC1[CH]CC(=O)C(CC)C1 + hydrogen atom ([H]),419.2
C-H,C#CC1CCC(=O)C(C[CH2])C1 + hydrogen atom ([H]),425.5
C-C,[C]#C + CCC1C[CH]CCC1=O,520.5
C-H,[C]#CC1CCC(=O)C(CC)C1 + hydrogen atom ([H]),556.7

C=C(C)CC(N)(C#N)OC

bond,radicals formed,enthalpy of homolysis (kJ/mol)
C-C,[CH2]C(=C)C + CO[C](N)C#N,264.8
C-O,C=C(C)C[C](N)C#N + methoxy radical (C[O]),297.3
C-N,C=C(C)C[C](C#N)OC + amino radical ([NH2]),320.9
C-O,C=C(C)CC(N)([O])C#N + methyl radical ([CH3]),353.9
C-H,[CH2]C(=C)CC(N)(C#N)OC + hydrogen atom ([H]),367.8
C-H,C=C(C)[CH]C(N)(C#N)OC + hydrogen atom ([H]),375.4
C-H,[CH2]OC(N)(C#N)CC(=C)C + hydrogen atom ([H]),411.0
C-C,C=[C]CC(N)(C#N)OC + methyl radical ([CH3]),416.5
C-C,C=[C]C + [CH2]C(N)(C#N)OC,422.1
N-H,C=C(C)CC([NH])(C#N)OC + hydrogen atom ([H]),430.6
C-C,C=C(C)C[C](N)OC + [C]#N,464.6
C-H,[CH]=C(C)CC(N)(C#N)OC + hydrogen atom ([H]),469.7